## Computed bond dissociation enthalpy by substituent (gas phase, 298.15 K, from a machine-learned potential, ±2 kJ/mol)

substituent: molecule; product; bond dissociation enthalpy (kJ/mol)
cyclopropyl: CP(C)(=O)CCCCC1CC1; CP(C)(=O)CCC[CH]C1CC1 + [H]; 407.1
chloro: CP(C)(=O)CCCCCl; CP(C)(=O)CCC[CH]Cl + [H]; 407.2
ethynyl: C#CCCCCP(C)(C)=O; C#C[CH]CCCP(C)(C)=O + [H]; 369.9
amino: CP(C)(=O)CCCCN; CP(C)(=O)CCC[CH]N + [H]; 378.3
H: CCCCP(C)(C)=O; [CH2]CCCP(C)(C)=O + [H]; 425.0